Calculated conformers of NCC(=O)O (gas phase, atoms numbered as in the SMILES, hydrogens last, from a machine-learned potential, ±0.4 kJ/mol)

{"conformer": "1", "shape": "H6-N1-C2-C3 -57°; N1-C2-C3-O4 0°; C2-C3-O5-H10 -180°", "delta_e_kj_per_mol": 0.00}
{"conformer": "2", "shape": "H6-N1-C2-C3 -98°; N1-C2-C3-O4 170°; C2-C3-O5-H10 2°; hydrogen bond O5-H···N1 1.93 Å", "delta_e_kj_per_mol": 2.63}
{"conformer": "3", "shape": "H6-N1-C2-C3 36°; N1-C2-C3-O4 -19°; C2-C3-O5-H10 177°", "delta_e_kj_per_mol": 5.22}
{"conformer": "4", "shape": "H6-N1-C2-C3 -56°; N1-C2-C3-O4 -171°; C2-C3-O5-H10 179°", "delta_e_kj_per_mol": 7.29}
{"conformer": "5", "shape": "H6-N1-C2-C3 59°; N1-C2-C3-O4 146°; C2-C3-O5-H10 -178°", "delta_e_kj_per_mol": 11.18}